Heats of reaction, calculated (isolated molecules, 298.15 K, ±0.03 eV):

| reaction | type | reaction enthalpy (eV) | ΔG (eV) | log10 K |
| --- | --- | --- | --- | --- |
| CS(=O)(=O)C1CCC(=O)C(Cl)C1 + CO -> COC1(O)CCC(S(C)(=O)=O)CC1Cl | addition of methanol to the carbonyl group | -0.568 | 0.019 | -0.3 |
| CS(=O)(=O)C1CCC(=O)C(Cl)C1 -> CS(=O)(=O)C1C=CC(=O)CC1 + Cl | loss of hydrogen chloride | 0.449 | -0.026 | 0.4 |
| CS(=O)(=O)C1CCC(=O)C(Cl)C1 + CN -> CN=C1CCC(S(C)(=O)=O)CC1Cl + O | imine formation with methylamine | -0.142 | -0.090 | 1.5 |
| CS(=O)(=O)C1CCC(=O)C(Cl)C1 + O -> CS(=O)(=O)C1CCC(=O)C(O)C1 + Cl | exchange of chlorine for hydroxyl | 0.034 | 0.065 | -1.1 |
| CS(=O)(=O)C1CCC(=O)C(O)C1 -> CS(=O)(=O)C1CCC(=O)C(=O)C1 + [H][H] | loss of hydrogen from the alcohol | 1.128 | 0.720 | -12.2 |
| CS(=O)(=O)C1CCC(=O)C(O)C1 + ClCl -> CS(=O)(=O)C1CC(O)C(=O)C(Cl)C1 + Cl | chlorination of a saturated carbon | -1.185 | -1.158 | 19.6 |
| CS(=O)(=O)C1CCC(=O)C(O)C1 + O -> CS(=O)(=O)C1CCC(O)(O)C(O)C1 | hydration of the carbonyl group | -0.362 | 0.159 | -2.7 |
| CS(=O)(=O)C1CCC(=O)C(O)C1 + [H][H] -> CS(=O)(=O)C1CCC(O)C(O)C1 | hydrogenation of the C=O bond | -0.703 | -0.322 | 5.4 |
| CS(=O)(=O)C1CCC(=O)C(S(C)(=O)=O)C1 + [H][H] -> CS(=O)(=O)C1CCC(O)C(S(C)(=O)=O)C1 | hydrogenation of the C=O bond | -0.802 | -0.377 | 6.4 |
| CS(=O)(=O)C1CCC(=O)C(S(C)(=O)=O)C1 + CO -> COC1(O)CCC(S(C)(=O)=O)CC1S(C)(=O)=O | addition of methanol to the carbonyl group | -0.500 | 0.117 | -2.0 |
| CS(=O)(=O)C1CCC(=O)C(S(C)(=O)=O)C1 + C#N -> CS(=O)(=O)C1CCC(O)(C#N)C(S(C)(=O)=O)C1 | addition of hydrogen cyanide to the carbonyl group | -0.560 | -0.016 | 0.3 |
| CS(=O)(=O)C1CCC(=O)C(S(C)(=O)=O)C1 + ClCl -> CS(=O)(=O)C1CC(Cl)(S(C)(=O)=O)CCC1=O + Cl | chlorination of a saturated carbon | -1.067 | -1.014 | 17.1 |
| CS(=O)(=O)C1CCC(=O)C(S)C1 + [H][H] -> CS(=O)(=O)C1CCC(O)C(S)C1 | hydrogenation of the C=O bond | -0.788 | -0.395 | 6.7 |
| CS(=O)(=O)C1CCC(=O)C(S)C1 + C#N -> CS(=O)(=O)C1CCC(O)(C#N)C(S)C1 | addition of hydrogen cyanide to the carbonyl group | -0.583 | -0.091 | 1.5 |
| CS(=O)(=O)C1CCC(=O)C(S)C1 + ClCl -> CS(=O)(=O)C1CC(S)C(=O)C(Cl)C1 + Cl | chlorination of a saturated carbon | -1.201 | -1.192 | 20.2 |
| CS(=O)(=O)C1CCC(=O)C(S)C1 + CN -> CN=C1CCC(S(C)(=O)=O)CC1S + O | imine formation with methylamine | -0.060 | -0.019 | 0.3 |